# Geometry and vibrations of CC(C)(C)N1C[C@@H](Cc2ccccc2)CC1=O, C15H21NO, computed (isolated molecules, Å, at the energy minimum)

Harmonic vibrations (cm^-1): 22, 33, 42, 70, 97, 119, 170, 220, 231, 259, 272, 293, 312, 334, 337, 351, 364, 402, 412, 420, 458, 503, 518, 584, 596, 614, 629, 694, 714, 757, 766, 828, 840, 860, 865, 916, 933, 939, 947, 948, 966, 988, 1004, 1006, 1008, 1019, 1050, 1054, 1060, 1083, 1084, 1114, 1168, 1176, 1196, 1198, 1208, 1234, 1245, 1264, 1271, 1279, 1290, 1316, 1324, 1337, 1357, 1360, 1390, 1397, 1401, 1427, 1438, 1472, 1479, 1485, 1493, 1496, 1500, 1505, 1515, 1532, 1533, 1539, 1632, 1654, 1754, 2997, 3033, 3034, 3035, 3039, 3055, 3072, 3087, 3105, 3108, 3115, 3120, 3120, 3125, 3138, 3159, 3164, 3166, 3185, 3194, 3206
Zero-point energy: 209.0 kcal/mol
Entropy at 298.15 K (vibrations below 60 cm^-1 counted as 60): 531.8 J/(mol K)
Rotational constants (GHz): 0.881, 0.282, 0.240

38
CC(C)(C)N1C[C@@H](Cc2ccccc2)CC1=O C15H21NO
C -0.5920 -2.4536 -0.8427
C 0.7581 -1.9702 -1.3607
C 1.8608 -2.6827 -0.5801
C 0.8722 -2.2742 -2.8538
N 0.8700 -0.5126 -1.1474
C -0.2848 0.3615 -0.9659
C 0.3486 1.7010 -0.5806
C 0.6325 1.7848 0.9254
C -0.6069 1.6718 1.7682
C -1.5277 2.7200 1.8198
C -2.6999 2.6034 2.5569
C -2.9703 1.4321 3.2583
C -2.0591 0.3838 3.2201
C -0.8869 0.5058 2.4795
C 1.6525 1.6765 -1.3719
C 1.9835 0.1989 -1.4970
O 3.0502 -0.2581 -1.8667
H -1.4232 -2.0073 -1.3876
H -0.7116 -2.2360 0.2190
H -0.6458 -3.5332 -0.9744
H 1.7560 -3.7598 -0.7120
H 2.8427 -2.3750 -0.9257
H 1.7734 -2.4563 0.4832
H 1.8368 -1.9460 -3.2340
H 0.7730 -3.3462 -3.0249
H 0.0805 -1.7665 -3.4071
H -0.8612 0.4530 -1.8933
H -0.9481 -0.0120 -0.1904
H -0.3023 2.5259 -0.8696
H 1.3338 0.9923 1.1964
H 1.1325 2.7352 1.1243
H -1.3221 3.6362 1.2799
H -3.4008 3.4259 2.5870
H -3.8815 1.3402 3.8320
H -2.2581 -0.5278 3.7663
H -0.1773 -0.3123 2.4541
H 1.5275 2.0698 -2.3826
H 2.4749 2.2116 -0.9016